Bond strengths (calculated, isolated molecules, 298.15 K, some bonds left out, machine-learned potential, ±2 kJ/mol)

CC(=O)NC1CCN(Cl)C(=O)C1

bond: radicals formed | bond dissociation enthalpy (kJ/mol)
Cl-N: CC(=O)NC1CC[N]C(=O)C1 + chlorine atom ([Cl]) | 262.0
C-C: methyl radical ([CH3]) + O=[C]NC1CCN(Cl)C(=O)C1 | 372.6
C-H: CC(=O)NC1C[CH]N(Cl)C(=O)C1 + hydrogen atom ([H]) | 396.0
C-H: CC(=O)N[C]1CCN(Cl)C(=O)C1 + hydrogen atom ([H]) | 399.1
C-H: CC(=O)NC1[CH]C(=O)N(Cl)CC1 + hydrogen atom ([H]) | 402.2
C-N: CC([NH])=O + O=C1C[CH]CCN1Cl | 403.0
C-N: acetyl radical (C[C]=O) + [NH]C1CCN(Cl)C(=O)C1 | 406.7
C-H: [CH2]C(=O)NC1CCN(Cl)C(=O)C1 + hydrogen atom ([H]) | 411.8
C-H: CC(=O)NC1[CH]CN(Cl)C(=O)C1 + hydrogen atom ([H]) | 425.3
N-H: CC(=O)[N]C1CCN(Cl)C(=O)C1 + hydrogen atom ([H]) | 452.9

CC(O)(C#N)CCl

C-C: C[C](O)C#N + [CH2]Cl | 315.2
C-C: methyl radical ([CH3]) + N#C[C](O)CCl | 334.7
C-Cl: [CH2]C(C)(O)C#N + chlorine atom ([Cl]) | 357.8
C-O: C[C](C#N)CCl + hydroxyl radical ([OH]) | 360.3
C-H: CC(O)(C#N)[CH]Cl + hydrogen atom ([H]) | 417.7
C-H: [CH2]C(O)(C#N)CCl + hydrogen atom ([H]) | 436.3
C-C: C[C](O)CCl + [C]#N | 460.3
O-H: CC([O])(C#N)CCl + hydrogen atom ([H]) | 461.9

C#Cc1cc(C(=O)O)ccc1C(N)=O

C-N: C#Cc1cc(C(=O)O)ccc1[C]=O + amino radical ([NH2]) | 416.4
C-C: C#Cc1[c]ccc(C(=O)O)c1 + N[C]=O | 421.0
C-C: C#Cc1c[c]ccc1C(N)=O + O=[C]O | 445.1
C-O: C#Cc1cc([C]=O)ccc1C(N)=O + hydroxyl radical ([OH]) | 460.4
O-H: C#Cc1cc(C([O])=O)ccc1C(N)=O + hydrogen atom ([H]) | 461.0
N-H: C#Cc1cc(C(=O)O)ccc1C([NH])=O + hydrogen atom ([H]) | 471.0
C-H: C#Cc1cc(C(=O)O)[c]cc1C(N)=O + hydrogen atom ([H]) | 478.1
C-H: C#Cc1cc(C(=O)O)c[c]c1C(N)=O + hydrogen atom ([H]) | 481.4
C-H: C#Cc1[c]c(C(=O)O)ccc1C(N)=O + hydrogen atom ([H]) | 481.7
C-H: [C]#Cc1cc(C(=O)O)ccc1C(N)=O + hydrogen atom ([H]) | 547.9
C-C: [C]#C + NC(=O)c1[c]cc(C(=O)O)cc1 | 573.3

COC(=O)N1CC(C(C)=O)C(C#N)(C(=O)OC)C1

C-C: COC(=O)N1C[C](C#N)C(C(C)=O)C1 + CO[C]=O | 339.9
C-C: COC(=O)N1C[CH]C(C#N)(C(=O)OC)C1 + acetyl radical (C[C]=O) | 347.6
C-C: COC(=O)N1CC([C]=O)C(C#N)(C(=O)OC)C1 + methyl radical ([CH3]) | 364.5
C-O: methyl radical ([CH3]) + COC(=O)C1(C#N)CN(C([O])=O)CC1C(C)=O | 367.9
C-H: COC(=O)N1[CH]C(C(C)=O)C(C#N)(C(=O)OC)C1 + hydrogen atom ([H]) | 382.8
C-O: COC(=O)N1CC(C(C)=O)C(C#N)(C([O])=O)C1 + methyl radical ([CH3]) | 383.3
C-H: COC(=O)N1C[C](C(C)=O)C(C#N)(C(=O)OC)C1 + hydrogen atom ([H]) | 384.5
C-H: COC(=O)N1[CH]C(C#N)(C(=O)OC)C(C(C)=O)C1 + hydrogen atom ([H]) | 392.5
C-N: CO[C]=O + COC(=O)C1(C#N)C[N]CC1C(C)=O | 398.8
C-H: [CH2]C(=O)C1CN(C(=O)OC)CC1(C#N)C(=O)OC + hydrogen atom ([H]) | 403.7
C-H: [CH2]OC(=O)N1CC(C(C)=O)C(C#N)(C(=O)OC)C1 + hydrogen atom ([H]) | 416.3
C-O: methoxy radical (C[O]) + COC(=O)C1(C#N)CN([C]=O)CC1C(C)=O | 419.9
C-H: [CH2]OC(=O)C1(C#N)CN(C(=O)OC)CC1C(C)=O + hydrogen atom ([H]) | 421.9
C-O: COC(=O)N1CC(C(C)=O)C([C]=O)(C#N)C1 + methoxy radical (C[O]) | 430.1
C-C: COC(=O)[C]1CN(C(=O)OC)CC1C(C)=O + [C]#N | 448.7

CCCC#CCSC

C-S: [CH2]C#CCCC + C[S] | 255.4
C-S: CCCC#CC[S] + methyl radical ([CH3]) | 314.5
C-C: ethyl radical ([CH2]C) + [CH2]C#CCSC | 326.3
C-H: CCCC#C[CH]SC + hydrogen atom ([H]) | 351.4
C-H: CC[CH]C#CCSC + hydrogen atom ([H]) | 373.0
C-C: methyl radical ([CH3]) + [CH2]CC#CCSC | 380.7
C-H: [CH2]SCC#CCCC + hydrogen atom ([H]) | 394.9
C-H: C[CH]CC#CCSC + hydrogen atom ([H]) | 417.4
C-H: [CH2]CCC#CCSC + hydrogen atom ([H]) | 426.9
C-C: [C]#CCCC + [CH2]SC | 485.6
C-C: [CH2]CC + [C]#CCSC | 523.7

Cc1cc(CCCN2CCCS2)ccn1

C-N: [CH2]CCc1ccnc(C)c1 + C1C[N]SC1 | 260.9
C-C: [CH2]c1ccnc(C)c1 + [CH2]CN1CCCS1 | 336.2
C-H: Cc1cc(CCCN2CC[CH]S2)ccn1 + hydrogen atom ([H]) | 376.2
C-H: [CH2]c1cc(CCCN2CCCS2)ccn1 + hydrogen atom ([H]) | 380.4
C-H: Cc1cc(CC[CH]N2CCCS2)ccn1 + hydrogen atom ([H]) | 391.1
C-H: Cc1cc(CCCN2C[CH]CS2)ccn1 + hydrogen atom ([H]) | 410.6
C-H: Cc1cc(C[CH]CN2CCCS2)ccn1 + hydrogen atom ([H]) | 416.5
C-C: methyl radical ([CH3]) + [c]1cc(CCCN2CCCS2)ccn1 | 416.8
C-H: Cc1cc(CCCN2CCCS2)c[c]n1 + hydrogen atom ([H]) | 446.4
C-H: Cc1[c]c(CCCN2CCCS2)ccn1 + hydrogen atom ([H]) | 471.1
C-H: Cc1cc(CCCN2CCCS2)[c]cn1 + hydrogen atom ([H]) | 473.9

CC(=O)C1CCCC(Cl)N1

C-C: acetyl radical (C[C]=O) + ClC1CCC[CH]N1 | 326.7
C-Cl: CC(=O)C1CCC[CH]N1 + chlorine atom ([Cl]) | 350.3
C-C: methyl radical ([CH3]) + O=[C]C1CCCC(Cl)N1 | 358.9
C-H: CC(=O)C1CCC[C](Cl)N1 + hydrogen atom ([H]) | 400.1
C-H: [CH2]C(=O)C1CCCC(Cl)N1 + hydrogen atom ([H]) | 403.7
C-H: CC(=O)C1C[CH]CC(Cl)N1 + hydrogen atom ([H]) | 417.3
N-H: CC(=O)C1CCCC(Cl)[N]1 + hydrogen atom ([H]) | 421.2
C-H: CC(=O)C1[CH]CCC(Cl)N1 + hydrogen atom ([H]) | 422.4

CC(=O)c1cocc1N

C-C: methyl radical ([CH3]) + Nc1cocc1[C]=O | 360.2
N-H: CC(=O)c1cocc1[NH] + hydrogen atom ([H]) | 376.1
C-H: [CH2]C(=O)c1cocc1N + hydrogen atom ([H]) | 405.0
C-C: acetyl radical (C[C]=O) + Nc1[c]coc1 | 456.3
C-N: CC(=O)c1[c]coc1 + amino radical ([NH2]) | 463.6
C-H: CC(=O)c1co[c]c1N + hydrogen atom ([H]) | 490.8
C-H: CC(=O)c1[c]occ1N + hydrogen atom ([H]) | 496.5